**Calculated geometry (isolated molecules, Å, at the energy minimum)**

21
C8H7F3O3
C -2.950 -0.009 -1.422
F 4.814 -0.227 1.166
H -4.840 0.786 -1.894
H -4.836 -0.931 -1.487
O 2.664 -0.127 1.073
H 1.636 -0.104 -1.004
H -4.634 0.276 -0.213
C 3.726 -0.003 1.878
H 1.226 -0.722 2.449
C -4.394 0.034 -1.246
C -0.336 -0.085 -1.685
C 0.599 -0.060 -0.712
C 1.397 0.063 1.715
C -1.744 -0.041 -1.491
H -0.695 -0.164 -3.541
F 3.701 -0.869 2.896
H 1.369 1.032 2.210
C 0.262 0.020 0.703
O -0.865 0.072 1.161
O 0.081 -0.157 -2.973
F 3.819 1.218 2.416
SMILES: CC#C/C(O)=C\C(=O)COC(F)(F)F

29
C13H11NO4
C -0.671 -1.205 -3.464
H 0.794 4.068 4.842
C -1.085 -1.581 0.769
C -0.200 -2.397 -1.455
C -1.412 -0.259 -2.770
C -1.541 -0.398 -1.397
C 0.499 4.015 3.796
H -2.136 -1.575 1.053
H 3.523 1.153 2.513
C 1.295 1.739 2.667
C 0.975 2.780 3.189
H -1.870 0.558 -3.304
O -1.112 0.549 1.836
N -0.532 -1.068 -4.918
O 3.134 0.383 2.089
C 1.785 0.543 2.074
C 1.031 -0.425 1.513
H 1.546 -1.281 1.099
C -0.431 -0.379 1.440
H -0.625 -2.505 1.119
O 0.132 -1.909 -5.506
H -0.587 4.060 3.739
O -1.091 -0.122 -5.454
C -0.059 -2.274 -2.832
H 0.910 4.880 3.279
C -0.941 -1.468 -0.727
H 0.505 -2.986 -3.413
H -2.105 0.331 -0.831
H 0.267 -3.228 -0.945
SMILES: CC#C/C(O)=C\C(=O)Cc1ccc([N+](=O)[O-])cc1

21
C7H9BO4
H 2.772 1.184 -0.691
C 0.286 -1.357 -1.900
O 2.135 0.121 -1.822
O 2.687 1.588 0.207
H -0.067 -0.238 0.611
C 1.143 -0.301 -1.220
C 1.587 1.054 0.761
H 2.845 2.746 2.150
C -3.667 -1.365 -0.724
H 0.751 -2.321 -1.678
H -3.939 -2.320 -0.278
O 0.230 1.132 2.896
C -1.114 -1.373 -1.489
C 0.810 0.145 0.116
H -3.844 -0.583 0.012
O 2.136 2.520 2.758
H 0.153 1.530 3.766
H -4.321 -1.187 -1.575
C -2.268 -1.370 -1.142
B 1.304 1.598 2.216
H 0.381 -1.202 -2.974
SMILES: CC#CCC(=O)/C=C(\O)B(O)O